**Computed geometry (gas phase, Å, at the energy minimum)**

20
C5H9NO5
O -1.2029 0.1775 -1.9601
H 0.1175 -0.4630 2.6358
H 1.5113 0.9748 -1.1705
O -1.8307 -0.7715 -2.7868
C -0.0740 -0.3744 -1.3542
H -0.7841 0.7990 1.7975
H -0.0075 1.5836 -0.5152
C 1.9205 1.2655 1.4764
H 2.2417 0.9244 2.4597
H 1.3687 2.1975 1.6108
N -2.6832 -1.6517 -1.9440
C 1.0455 0.2164 0.8052
C 0.6310 0.7027 -0.5840
C -0.1800 -0.0989 1.6535
H -0.8086 -0.8591 1.1904
O -2.7058 -1.4264 -0.7777
H 2.8103 1.4814 0.8853
O -3.2202 -2.4593 -2.6311
O 0.2255 -1.5199 -1.4617
H 1.6251 -0.6987 0.6707

Structure: CC(C)CC(=O)OO[N+](=O)[O-]

21
C7H10O4
O -0.2773 1.8520 2.8654
C -0.3585 0.2312 0.4688
H -1.6586 -0.8687 1.7980
H -1.1290 0.7958 4.6744
H -1.2727 -1.4177 -0.5526
H 1.8430 -1.1167 -4.4920
H 2.7881 0.0613 -3.5825
C 1.1269 -0.7229 -2.5527
H 2.9067 -1.6561 -3.1944
C 2.2249 -0.8665 -3.5041
O 0.7531 -0.4566 0.9856
O -1.4442 0.2718 3.9262
H -2.3210 0.6665 1.2208
H -1.6762 0.1695 -1.2205
C -1.4159 0.1649 1.5662
H 1.4111 -0.4840 0.2817
O -0.0400 1.5474 0.1306
C -0.9644 0.8604 2.8208
C -0.8699 -0.4377 -0.8099
H 0.1721 1.9972 0.9603
C 0.2017 -0.5910 -1.7901

Structure: CC#CCC(O)(O)CC(=O)O

34
C9H16N6O3
C -3.3153 1.2378 -1.2750
N 0.4340 0.9697 1.8474
H 0.3620 2.1073 -2.7880
O 0.6313 -1.2696 3.5453
H -2.1857 -0.4486 -0.7071
N -0.0953 -0.8354 0.4664
C 0.0137 0.5224 0.6696
H 2.2369 -0.8377 -0.8968
H 1.3248 -3.1401 -0.3911
H -2.3425 -0.2501 -2.4415
C -0.1136 2.7344 -0.0660
H 2.5591 -2.3404 1.7436
N 0.3590 3.1468 1.1274
C -0.3632 1.4146 -0.3567
H -4.3110 0.7574 -1.2777
H 0.4563 -3.0933 2.7604
H 2.4090 -0.5939 1.5427
H -0.1325 -1.0667 -0.5166
C -0.6766 1.7893 -2.7356
N 0.6647 -1.7827 1.1865
N 0.5853 2.2752 2.0688
O -3.1930 2.4211 -1.0864
N -0.8468 0.9186 -1.5767
C -2.1558 0.2927 -1.5108
H -1.3235 2.6677 -2.7125
C 2.5795 -1.6957 -0.3065
H -0.2989 3.5210 -0.7819
H -0.9414 -2.0422 2.4269
C 2.1119 -1.5599 1.1285
H 3.6680 -1.6993 -0.3369
H 0.5394 -0.3483 3.2514
O 2.1162 -2.9009 -0.8868
C 0.1465 -2.0793 2.5137
H -0.9025 1.2082 -3.6278

Structure: CN(CC=O)c1cnnnc1NN(CO)CCO

24
C8H11NO3S
H -3.1869 0.9560 2.5093
H 2.1060 2.1875 -0.0640
H -2.3380 -1.9173 -0.8501
C 2.4181 1.5798 -0.9042
H -1.3138 0.4609 0.5651
C -2.6391 0.0289 2.6758
C 1.6025 0.3481 -1.1547
C 3.4520 1.9312 -1.6652
H -3.0996 -0.5169 3.4913
O 2.0090 -1.6650 0.0153
H -0.8510 -1.2450 -2.6607
H 1.8896 -2.1014 0.8696
O -3.3426 -1.8325 1.3290
C -1.7506 -1.0125 -0.7818
C 1.4624 -0.4454 0.1266
H 2.0647 -0.2733 -1.9178
N -1.9260 -0.3230 0.3943
H 4.0105 2.8330 -1.4636
S -0.0483 0.8896 -1.7294
H -1.6102 0.2836 2.9273
H 3.7615 1.3280 -2.5081
C -2.6884 -0.8164 1.4319
O 0.9467 -0.0446 1.1388
C -0.9285 -0.6331 -1.7747

Structure: C=C[C@H](S/C=C\NC(C)=O)C(=O)O

33
C12H13N6OP
N -1.6401 2.5272 0.4316
C 1.6529 -0.8194 0.9416
C -0.4858 -2.6493 -1.3848
H -1.5842 -0.3401 -2.8518
N -0.0245 0.8970 0.7410
H -1.2852 0.9789 -1.6848
H 2.3877 -0.3581 0.2760
C 0.7707 -1.7481 0.1609
N 0.3214 -2.8548 0.7003
N 0.3259 -1.5580 -1.1135
H -0.7760 1.1501 -3.3722
C 0.8324 0.3130 1.5468
C -2.3099 3.5101 0.9861
H -0.9754 -4.3656 -0.1030
C 1.0437 0.6902 2.9037
P 0.7602 -0.2147 -2.1493
H 1.9553 -1.7946 -3.5464
C -0.8922 0.4453 -2.5474
H 1.7706 0.1440 3.4830
N -1.3561 3.3964 3.0602
C 0.3168 1.7212 3.4217
O 2.3308 -1.5488 1.9330
H -3.0374 4.0323 0.3809
H 1.3387 -0.4212 -4.4664
H 0.4217 2.0618 4.4421
C -0.7514 1.9223 1.2472
N -2.2065 3.9729 2.2635
H 0.2449 -1.7421 -4.0284
H -0.9794 -2.7709 -2.3313
C -0.4721 -3.4298 -0.2686
C 1.0923 -1.1467 -3.6903
C -0.6157 2.3667 2.5765
H 1.8256 -2.3677 2.0421

Structure: CP(C)n1ccnc1[C@H](O)c1ccc2nncnc2n1